Calculated isomers of C9H9F4NO (gas phase, 298.15 K, ±0.7 kcal/mol):

| isomer | relative enthalpy (kcal/mol) |
| --- | --- |
| N[C@](O)(F)Cc1ccc(C(F)(F)F)cc1 | 0.0 |
| N[C@](O)(Cc1ccc(F)cc1)C(F)(F)F | 11.7 |
| N[C@](O)(CF)c1ccc(C(F)(F)F)cc1 | 12.6 |
| Nc1ccc([C@H](F)COC(F)(F)F)cc1 | 15.2 |
| CC[C@H](F)c1ncccc1OC(F)(F)F | 22.6 |
| CN(C)c1ccc(F)c(OC(F)(F)F)c1 | 34.0 |